A distorted molecule, calculated positions (Å) and forces (eV/Å, ±0.009). Atoms in the order of the SMILES, hydrogens last

O=CCC(O)(O)O

Energy above the relaxed shape: 1.304 eV

atom x y z Fx Fy Fz
O1 -0.244 -1.480 1.634 2.357 0.657 7.063
C2 -0.732 -1.531 0.610 -1.124 -1.491 -7.774
C3 -0.275 -0.673 -0.606 0.470 -0.536 -1.892
C4 0.222 0.748 -0.286 -0.519 -2.641 3.650
O5 1.166 0.610 0.778 2.064 -0.553 0.254
O6 0.727 1.450 -1.348 -1.593 -0.045 0.524
O7 -0.813 1.304 0.410 -2.799 -0.333 -1.650
H8 -1.313 -2.460 0.311 -0.260 0.948 0.148
H9 -1.094 -0.660 -1.343 0.181 0.231 0.285
H10 0.589 -1.208 -1.187 -1.432 0.569 1.384
H11 0.825 0.049 1.565 0.210 1.202 -2.472
H12 1.648 1.418 -1.217 1.875 0.144 0.053
H13 -0.627 2.190 0.607 0.569 1.848 0.426